Bonds broken and formed, computed (isolated molecules, 298.15 K, bond dissociation enthalpies in kcal/mol, machine-learned potential, ±0.5 kcal/mol)

Cc1nc(N)cs1 + N (ammonia) → NCc1nc(N)cs1 + [H][H] (hydrogen); broken C-H in Cc1nc(N)cs1 86.6, N-H in N (ammonia) 107.2; formed C-N in NCc1nc(N)cs1 70.1, H-H in [H][H] (hydrogen) 104.1; ΔH 193.8 - 174.2 = 19.6 kcal/mol

C#Cc1cc[nH]n1 + Br (hydrogen bromide) → Brc1cc[nH]n1 + C#C (acetylene); broken C-C in C#Cc1cc[nH]n1 143.5, Br-H in Br (hydrogen bromide) 87.2; formed C-Br in Brc1cc[nH]n1 84.7, C-H in C#C (acetylene) 133.2; ΔH 230.7 - 217.9 = 12.8 kcal/mol

NCNC(=O)NCBr + O (water) → NCNC(=O)NCO + Br (hydrogen bromide); broken C-Br in NCNC(=O)NCBr 66.2, O-H in O (water) 118.6; formed C-O in NCNC(=O)NCO 94.3, Br-H in Br (hydrogen bromide) 87.2; ΔH 184.8 - 181.5 = 3.3 kcal/mol

C[Si](C)(C)C1=CC1 + CCl (chloromethane) → C (methane) + C[Si](C)(C)C1=CC1Cl; broken H-C in C[Si](C)(C)C1=CC1 99.5, C-Cl in CCl (chloromethane) 83.6; formed H-C in C (methane) 104.7, C-Cl in C[Si](C)(C)C1=CC1Cl 88.8; ΔH 183.1 - 193.5 = -10.4 kcal/mol

C#CCCC(=O)Br + Cl (hydrogen chloride) → C#CCCl (chloromethylacetylene) + CC(=O)Br; broken C-C in C#CCCC(=O)Br 74.3, Cl-H in Cl (hydrogen chloride) 103.0; formed C-Cl in C#CCCl (chloromethylacetylene) 69.6, C-H in CC(=O)Br 97.9; ΔH 177.3 - 167.5 = 9.8 kcal/mol

COC(=O)CC(O)CS + ClCl (chlorine) → COC(=O)CC(O)Cl + SCCl; broken C-C in COC(=O)CC(O)CS 80.8, Cl-Cl in ClCl (chlorine) 57.8; formed C-Cl in COC(=O)CC(O)Cl 83.3, C-Cl in SCCl 76.0; ΔH 138.6 - 159.3 = -20.7 kcal/mol

CC(C)CC(N)CN + CCl (chloromethane) → CC(C)CC(C)CN + NCl; broken C-N in CC(C)CC(N)CN 86.7, C-Cl in CCl (chloromethane) 83.6; formed C-C in CC(C)CC(C)CN 88.1, N-Cl in NCl 61.3; ΔH 170.3 - 149.4 = 20.9 kcal/mol

Nc1ccc(CO)o1 + C (methane) → Cc1ccc(N)o1 + CO (methanol); broken C-C in Nc1ccc(CO)o1 108.6, C-H in C (methane) 104.7; formed C-C in Cc1ccc(N)o1 113.2, C-H in CO (methanol) 96.0; ΔH 213.3 - 209.2 = 4.1 kcal/mol